## Computed reaction enthalpies from bond strengths (isolated molecules, 298.15 K, bond dissociation enthalpies in kJ/mol, ±2 kJ/mol)

CCc1cc(NC(C)=O)[nH]n1 + CCl (chloromethane) -> C (methane) + CCc1n[nH]c(NC(C)=O)c1Cl; broken H-C in CCc1cc(NC(C)=O)[nH]n1 503.3, C-Cl in CCl (chloromethane) 349.7; formed H-C in C (methane) 438.0, C-Cl in CCc1n[nH]c(NC(C)=O)c1Cl 432.8; ΔH 853.0 - 870.8 = -17.8 kJ/mol